Deprotonation enthalpies (calculated, isolated molecules, 298.15 K, from a machine-learned potential, ±0.4 kcal/mol):

**Nc1coc(N)n1**

ion formed: atom, deprotonation enthalpy (kcal/mol)
- [NH-]c1nc(N)co1: N, 357.8
- [NH-]c1coc(N)n1: N, 372.5

**Nc1coc(O)n1**

- Nc1coc([O-])n1: O, 334.7
- [NH-]c1coc(O)n1: N, 368.4

**Nc1coc(S)n1**

- Nc1coc([S-])n1: S, 331.7
- [NH-]c1coc(S)n1: N, 366.3

**Nc1cocn1**

- [NH-]c1cocn1: N, 370.3